**Tautomers (calculated, isolated molecules, 298.15 K, machine-learned potential, ±0.6 kcal/mol)**

| tautomer A | tautomer B | ΔH (A to B) (kcal/mol) | ΔG (A to B) (kcal/mol) | B at equilibrium (%) |
| --- | --- | --- | --- | --- |
| CC(=O)Oc1ccc2cc(N)oc2c1 | C=C(O)Oc1ccc2cc(N)oc2c1 | 24.1 | 24.6 | <1 |
| CC(=O)Oc1ccc2cc(N)oc2c1 | CC(=O)Oc1ccc2c(c1)OC(=N)C2 | 0.5 | 0.5 | 29 |
| CC(=O)Oc1ccc2cc(N)oc2c1 | C=C(O)Oc1ccc2c(c1)OC(=N)C2 | 24.8 | 25.3 | <1 |